Computed deprotonation enthalpies (gas phase, 298.15 K, from a machine-learned potential, ±2 kJ/mol):

CN(C)CNC(=O)c1cccc(CN)c1

| ion formed | atom | deprotonation enthalpy (kJ/mol) |
| --- | --- | --- |
| CN(C)C[N-]C(=O)c1cccc(CN)c1 | N | 1459 |
| CN(C)CNC(=O)c1cccc(C[NH-])c1 | N | 1598 |

CC(COc1ccccc1)OC(=O)CC=O

| ion formed | atom | deprotonation enthalpy (kJ/mol) |
| --- | --- | --- |
| CC(COc1ccccc1)OC(=O)[CH-]C=O | C | 1398 |

O=[N+]([O-])c1ccc(S)nn1

| ion formed | atom | deprotonation enthalpy (kJ/mol) |
| --- | --- | --- |
| O=[N+]([O-])c1ccc([S-])nn1 | S | 1334 |

SN1CCOC(Br)C1

| ion formed | atom | deprotonation enthalpy (kJ/mol) |
| --- | --- | --- |
| [S-]N1CCOC(Br)C1 | S | 1441 |

O=[N+]([O-])COc1cccc(C2CC2)c1

| ion formed | atom | deprotonation enthalpy (kJ/mol) |
| --- | --- | --- |
| O=[N+]([O-])[CH-]Oc1cccc(C2CC2)c1 | C | 1466 |

OB(O)C1C=C1C1CC1

| ion formed | atom | deprotonation enthalpy (kJ/mol) |
| --- | --- | --- |
| [O-]B(O)C1C=C1C1CC1 | O | 1505 |

CC(C)(C)CNC(=O)c1cccc(CO)c1

| ion formed | atom | deprotonation enthalpy (kJ/mol) |
| --- | --- | --- |
| CC(C)(C)C[N-]C(=O)c1cccc(CO)c1 | N | 1458 |
| CC(C)(C)CNC(=O)c1cccc(C[O-])c1 | O | 1512 |